Enthalpies of homolysis (calculated, gas phase, 298.15 K, some bonds left out, from a machine-learned potential, ±1.9 kJ/mol)

**OCC=COc1ccccc1**

bond: radicals formed, enthalpy of homolysis (kJ/mol)
C-O: [OH] + [CH2]C=COc1ccccc1, 325.8
C-C: [CH2]O + [CH]=COc1ccccc1, 420.0
C-O: [CH]=CCO + [O]c1ccccc1, 333.1
C-O: [O]C=CCO + [c]1ccccc1, 325.5
O-H: [O]CC=COc1ccccc1 + [H], 441.1
C-H: O[CH]C=COc1ccccc1 + [H], 323.0
C-H: OC[C]=COc1ccccc1 + [H], 470.2
C-H: OCC=[C]Oc1ccccc1 + [H], 455.5
C-H: OCC=COc1[c]cccc1 + [H], 473.8
C-H: OCC=COc1c[c]ccc1 + [H], 472.0
C-H: OCC=COc1cc[c]cc1 + [H], 475.6

**C#CC=CCOO**

C-C: [C]#C + [CH]=CCOO, 579.6
C-O: C#CC=C[CH2] + [O]O, 211.8
O-O: C#CC=CC[O] + [OH], 185.6
C-H: [C]#CC=CCOO + [H], 544.0
C-H: C#C[C]=CCOO + [H], 423.4
C-H: C#CC=[C]COO + [H], 457.7
C-H: C#CC=C[CH]OO + [H], 332.4
O-H: C#CC=CCO[O] + [H], 359.3

**C#CCC=CCOO**

C-C: [C]#C + [CH2]C=CCOO, 461.1
C-C: C#C[CH2] + [CH]=CCOO, 378.5
C-O: C#CCC=C[CH2] + [O]O, 232.9
O-O: C#CCC=CC[O] + [OH], 185.4
C-H: [C]#CCC=CCOO + [H], 558.8
C-H: C#C[CH]C=CCOO + [H], 330.3
C-H: C#CC[C]=CCOO + [H], 458.9
C-H: C#CCC=[C]COO + [H], 458.1
O-H: C#CCC=CCO[O] + [H], 360.2

**C=CC=CCOO**

C-C: [CH]=C + [CH]=CCOO, 488.2
C-O: [CH2]C=CC=C + [O]O, 208.9
O-O: C=CC=CC[O] + [OH], 187.8
C-H: [CH]=CC=CCOO + [H], 468.3
C-H: C=[C]C=CCOO + [H], 424.1
C-H: C=C[C]=CCOO + [H], 428.5
C-H: C=CC=[C]COO + [H], 461.4
O-H: C=CC=CCO[O] + [H], 360.5

**C=CCC=CCOO**

C-C: [CH]=C + [CH2]C=CCOO, 359.4
C-C: [CH2]C=C + [CH]=CCOO, 364.6
C-O: [CH2]C=CCC=C + [O]O, 232.4
O-O: C=CCC=CC[O] + [OH], 188.1
C-H: [CH]=CCC=CCOO + [H], 467.4
C-H: C=[C]CC=CCOO + [H], 452.1
C-H: C=C[CH]C=CCOO + [H], 319.2
C-H: C=CC[C]=CCOO + [H], 453.0
C-H: C=CCC=[C]COO + [H], 456.3
O-H: C=CCC=CCO[O] + [H], 359.3

**CC(=O)CC=CCOO**

C-C: [CH3] + O=[C]CC=CCOO, 360.8
C-C: C[C]=O + [CH2]C=CCOO, 295.5
C-C: [CH2]C(C)=O + [CH]=CCOO, 409.1
C-O: [CH2]C=CCC(C)=O + [O]O, 240.7
O-O: CC(=O)CC=CC[O] + [OH], 196.5
C-H: [CH2]C(=O)CC=CCOO + [H], 404.1
C-H: CC(=O)[CH]C=CCOO + [H], 348.5
C-H: CC(=O)C[C]=CCOO + [H], 453.4
C-H: CC(=O)CC=[C]COO + [H], 453.7
O-H: CC(=O)CC=CCO[O] + [H], 368.2

**CC(C)(C)C=CCOO**

C-C: [CH3] + C[C](C)C=CCOO, 305.6
C-C: C[C](C)C + [CH]=CCOO, 413.9
C-O: [CH2]C=CC(C)(C)C + [O]O, 234.3
O-O: CC(C)(C)C=CC[O] + [OH], 187.3
C-H: [CH2]C(C)(C)C=CCOO + [H], 429.7
C-H: CC(C)(C)[C]=CCOO + [H], 453.9
C-H: CC(C)(C)C=[C]COO + [H], 457.1
O-H: CC(C)(C)C=CCO[O] + [H], 358.6

**CC(C)C=CCOO**

C-C: [CH3] + C[CH]C=CCOO, 314.7
C-C: C[CH]C + [CH]=CCOO, 419.3
C-O: [CH2]C=CC(C)C + [O]O, 233.0
O-O: CC(C)C=CC[O] + [OH], 187.4
C-H: [CH2]C(C)C=CCOO + [H], 427.0
C-H: C[C](C)C=CCOO + [H], 346.5
C-H: CC(C)[C]=CCOO + [H], 455.0
C-H: CC(C)C=[C]COO + [H], 458.8
O-H: CC(C)C=CCO[O] + [H], 358.8